**Calculated enthalpies of isomers (gas phase, 298.15 K, ±0.4 kcal/mol)**

C7H12ClNO

isomer               relative enthalpy (kcal/mol)
C=C(C)CC(=O)NCCCl    0.0
C=CCCNC(=O)CCCl      4.7
C=C(C)C/N=C(\CCl)OC  29.6

C16H13N

isomer                          relative enthalpy (kcal/mol)
CC#C/C=C/C=C/C=C/c1ccc(C#N)cc1  0.0
CC#C/C=C/C=C\C=C\c1ccc(C#N)cc1  1.5
CC#C/C=C/C=C/C=C\c1ccc(C#N)cc1  2.5
CC#C/C=C/C=C\C=C/c1ccc(C#N)cc1  4.1